Enthalpies of homolysis, computed (isolated molecules, 298.15 K, ±2 kJ/mol):

C#CCOC(=O)c1cccc(C)c1:

bond	radicals formed	enthalpy of homolysis (kJ/mol)
C-O	C#C[CH2] + Cc1cccc(C([O])=O)c1	311
C-H	C#C[CH]OC(=O)c1cccc(C)c1 + [H] (hydrogen atom)	365
C-H	C#CCOC(=O)c1cccc([CH2])c1 + [H] (hydrogen atom)	376
C-O	C#CC[O] + Cc1cccc([C]=O)c1	420
C-C	C#CCOC(=O)c1c[c]ccc1 + [CH3] (methyl radical)	434
C-C	C#CCO[C]=O + Cc1c[c]ccc1	453
C-H	C#CCOC(=O)c1cc[c]c(C)c1 + [H] (hydrogen atom)	471
C-H	C#CCOC(=O)c1c[c]cc(C)c1 + [H] (hydrogen atom)	472
C-H	C#CCOC(=O)c1[c]c(C)ccc1 + [H] (hydrogen atom)	476
C-H	C#CCOC(=O)c1[c]ccc(C)c1 + [H] (hydrogen atom)	478
C-C	[C]#C + [CH2]OC(=O)c1cccc(C)c1	506
C-H	[C]#CCOC(=O)c1cccc(C)c1 + [H] (hydrogen atom)	560

CC(C)(C)c1nc(C(F)(F)F)cs1:

bond	radicals formed	enthalpy of homolysis (kJ/mol)
C-C	[CH3] (methyl radical) + C[C](C)c1nc(C(F)(F)F)cs1	308
C-H	[CH2]C(C)(C)c1nc(C(F)(F)F)cs1 + [H] (hydrogen atom)	430
C-C	C[C](C)C (tert-butyl radical) + FC(F)(F)c1cs[c]n1	432
C-C	CC(C)(C)c1n[c]cs1 + F[C](F)F	464
C-H	CC(C)(C)c1nc(C(F)(F)F)[c]s1 + [H] (hydrogen atom)	500
C-F	CC(C)(C)c1nc([C](F)F)cs1 + [F] (fluorine atom)	504

CN(C)CNC(=O)CP(=O)(O)O:

bond	radicals formed	enthalpy of homolysis (kJ/mol)
C-N	C[N]C + [CH2]NC(=O)CP(=O)(O)O	323
C-N	[CH3] (methyl radical) + C[N]CNC(=O)CP(=O)(O)O	334
C-C	CN(C)CN[C]=O + [CH2]P(=O)(O)O	383
C-P	[CH2]C(=O)NCN(C)C + O=[P](O)O	389
C-H	CN(C)[CH]NC(=O)CP(=O)(O)O + [H] (hydrogen atom)	391
C-H	[CH2]N(C)CNC(=O)CP(=O)(O)O + [H] (hydrogen atom)	395
C-N	[CH2]N(C)C + [NH]C(=O)CP(=O)(O)O	397
C-H	CN(C)CNC(=O)[CH]P(=O)(O)O + [H] (hydrogen atom)	412
C-N	CN(C)C[NH] + O=[C]CP(=O)(O)O	431
N-H	CN(C)C[N]C(=O)CP(=O)(O)O + [H] (hydrogen atom)	453
O-H	CN(C)CNC(=O)CP([O])(=O)O + [H] (hydrogen atom)	483
O-P	CN(C)CNC(=O)C[P](=O)O + [OH] (hydroxyl radical)	513

CC1(N(C(=O)c2occc2S(C)(=O)=O)C(F)(F)F)NCCC(Br)S1:

bond	radicals formed	enthalpy of homolysis (kJ/mol)
C-Br	CC1(N(C(=O)c2occc2S(C)(=O)=O)C(F)(F)F)NCC[CH]S1 + [Br] (bromine atom)	261
C-C	[CH3] (methyl radical) + CS(=O)(=O)c1ccoc1C(=O)N([C]1NCCC(Br)S1)C(F)(F)F	293
C-S	CC1(N(C(=O)c2occc2[S](=O)=O)C(F)(F)F)NCCC(Br)S1 + [CH3] (methyl radical)	312
C-N	C[C]1NCCC(Br)S1 + CS(=O)(=O)c1ccoc1C(=O)[N]C(F)(F)F	317
C-N	CC1([N]C(F)(F)F)NCCC(Br)S1 + CS(=O)(=O)c1ccoc1[C]=O	334
C-S	CC1(N(C(=O)c2[c]cco2)C(F)(F)F)NCCC(Br)S1 + C[S](=O)=O	366
C-N	CC1([N]C(=O)c2occc2S(C)(=O)=O)NCCC(Br)S1 + F[C](F)F	371
C-H	CC1(N(C(=O)c2occc2S(C)(=O)=O)C(F)(F)F)NCC[C](Br)S1 + [H] (hydrogen atom)	383
C-H	CC1(N(C(=O)c2occc2S(C)(=O)=O)C(F)(F)F)N[CH]CC(Br)S1 + [H] (hydrogen atom)	388
N-H	CC1(N(C(=O)c2occc2S(C)(=O)=O)C(F)(F)F)[N]CCC(Br)S1 + [H] (hydrogen atom)	403
C-H	CC1(N(C(=O)c2occc2S(C)(=O)=O)C(F)(F)F)NC[CH]C(Br)S1 + [H] (hydrogen atom)	414
C-H	[CH2]C1(N(C(=O)c2occc2S(C)(=O)=O)C(F)(F)F)NCCC(Br)S1 + [H] (hydrogen atom)	427
C-C	CC1(N([C]=O)C(F)(F)F)NCCC(Br)S1 + CS(=O)(=O)c1[c]occ1	433
C-H	[CH2]S(=O)(=O)c1ccoc1C(=O)N(C(F)(F)F)C1(C)NCCC(Br)S1 + [H] (hydrogen atom)	436
C-F	CC1(N([C](F)F)C(=O)c2occc2S(C)(=O)=O)NCCC(Br)S1 + [F] (fluorine atom)	493
C-H	CC1(N(C(=O)c2o[c]cc2S(C)(=O)=O)C(F)(F)F)NCCC(Br)S1 + [H] (hydrogen atom)	505
C-H	CC1(N(C(=O)c2oc[c]c2S(C)(=O)=O)C(F)(F)F)NCCC(Br)S1 + [H] (hydrogen atom)	513

C[Si](C)(C)C=CC=CN:

bond	radicals formed	enthalpy of homolysis (kJ/mol)
N-H	C[Si](C)(C)C=CC=C[NH] + [H] (hydrogen atom)	342
C-Si	[CH3] (methyl radical) + C[Si](C)C=CC=CN	376
C-H	C[Si](C)(C)C=[C]C=CN + [H] (hydrogen atom)	401
C-H	[CH2][Si](C)(C)C=CC=CN + [H] (hydrogen atom)	422
C-H	C[Si](C)(C)[C]=CC=CN + [H] (hydrogen atom)	422
C-Si	C[Si](C)C + [CH]=CC=CN	430
C-N	[CH]=CC=C[Si](C)(C)C + [NH2] (amino radical)	434
C-H	C[Si](C)(C)C=C[C]=CN + [H] (hydrogen atom)	438
C-H	C[Si](C)(C)C=CC=[C]N + [H] (hydrogen atom)	449
C-C	[CH]=C[Si](C)(C)C + [CH]=CN	481

COCC1C=CC2=CC=CC21:

bond	radicals formed	enthalpy of homolysis (kJ/mol)
C-C	[CH2]OC + [CH]1C=CC2=CC=CC12	283
C-H	COCC1C=CC2=CC=C[C]21 + [H] (hydrogen atom)	306
C-H	COC[C]1C=CC2=CC=CC12 + [H] (hydrogen atom)	336
C-O	[CH3] (methyl radical) + [O]CC1C=CC2=CC=CC21	349
C-O	C[O] (methoxy radical) + [CH2]C1C=CC2=CC=CC21	361
C-H	CO[CH]C1C=CC2=CC=CC21 + [H] (hydrogen atom)	398
C-H	[CH2]OCC1C=CC2=CC=CC21 + [H] (hydrogen atom)	403
C-H	COCC1[C]=CC2=CC=CC21 + [H] (hydrogen atom)	476
C-H	COCC1C=[C]C2=CC=CC21 + [H] (hydrogen atom)	479
C-H	COCC1C=CC2=C[C]=CC21 + [H] (hydrogen atom)	479
C-H	COCC1C=CC2=[C]C=CC21 + [H] (hydrogen atom)	482
C-H	COCC1C=CC2=CC=[C]C21 + [H] (hydrogen atom)	482